Molecules in contact, computed (gas phase, best geometry found, against the relaxed molecules far apart, ±0.4 kJ/mol):

pair: interaction energy (kJ/mol)
- ethylene, C=C with fluorobenzene, Fc1ccccc1: -10
- CC(C)C[SiH3] with methanol, CO: -12
- C#C[C@@H](F)Cl with water, O: -16
- F[C@@H]1CCCO1 with bromomethane, CBr: -18
- CN(C)CCl with benzonitrile, N#Cc1ccccc1: -22
- CCC[C@@H](N)O with uracil, O=c1cc[nH]c(=O)[nH]1: -57

18
C=C and Fc1ccccc1, interaction energy -10 kJ/mol
C 0.9962 -1.8128 1.2011
C 2.1451 -1.7359 0.5329
H 0.8508 -2.5442 1.9837
H 0.1709 -1.1487 0.9841
H 2.2953 -1.0063 -0.2509
H 2.9685 -2.4012 0.7518
F 1.5394 1.0457 -1.7617
C 0.3713 0.9714 -1.0993
C -0.6228 0.1500 -1.5979
C -1.8239 0.0712 -0.9015
C -2.0097 0.8024 0.2672
C -0.9897 1.6196 0.7436
C 0.2173 1.7108 0.0589
H -0.4494 -0.4113 -2.5036
H -2.6130 -0.5658 -1.2739
H -2.9443 0.7357 0.8042
H -1.1291 2.1869 1.6522
H 1.0273 2.3323 0.4092

23
CC(C)C[SiH3] and CO, interaction energy -12 kJ/mol
C 1.1976 0.1923 2.4885
C 0.4740 0.0171 1.1585
C -0.2354 1.3085 0.7709
C -0.5146 -1.1537 1.2431
Si -1.2444 -1.7646 -0.3657
H 0.4822 0.4081 3.2850
H 1.7424 -0.7109 2.7633
H 1.9090 1.0173 2.4435
H 1.2153 -0.2024 0.3860
H -0.7341 1.2211 -0.1932
H -0.9863 1.5668 1.5213
H 0.4730 2.1344 0.7063
H -1.3363 -0.8853 1.9162
H -0.0246 -2.0182 1.7030
H -1.9375 -0.7062 -1.1306
H -2.2185 -2.8426 -0.0950
H -0.1874 -2.3284 -1.2380
C 0.2196 1.1198 -3.0117
O 0.9641 0.1693 -2.2679
H 0.5829 2.1010 -2.7206
H 0.3646 0.9994 -4.0863
H -0.8476 1.0631 -2.7875
H 0.6420 -0.7059 -2.4889

10
C#C[C@@H](F)Cl and O, interaction energy -16 kJ/mol
C -0.1110 -0.0422 -0.1143
C 0.3644 0.1162 0.9805
C 0.9053 0.3035 2.3147
F 1.7808 -0.6951 2.6251
Cl 1.7607 1.8579 2.4387
H -0.5229 -0.1840 -1.0893
H 0.1283 0.3194 3.0725
O -1.3586 -0.5001 -3.0323
H -1.5446 0.1615 -3.6994
H -1.4024 -1.3371 -3.4961